Bond dissociation enthalpy by substituent (computed, isolated molecules, 298.15 K, ±3 kJ/mol)

{"substituent": "dimethylamino", "molecule": "C=CCNS(=O)(=O)c1cccc(N(C)C)c1", "product": "C=CCNS(=O)(=O)c1cc[c]c(N(C)C)c1 + [H]", "bond_dissociation_enthalpy_kj_per_mol": 466.9}
{"substituent": "chloro", "molecule": "C=CCNS(=O)(=O)c1cccc(Cl)c1", "product": "C=CCNS(=O)(=O)c1cc[c]c(Cl)c1 + [H]", "bond_dissociation_enthalpy_kj_per_mol": 480.5}
{"substituent": "carboxy", "molecule": "C=CCNS(=O)(=O)c1cccc(C(=O)O)c1", "product": "C=CCNS(=O)(=O)c1cc[c]c(C(=O)O)c1 + [H]", "bond_dissociation_enthalpy_kj_per_mol": 478.9}
{"substituent": "hydroxymethyl", "molecule": "C=CCNS(=O)(=O)c1cccc(CO)c1", "product": "C=CCNS(=O)(=O)c1cc[c]c(CO)c1 + [H]", "bond_dissociation_enthalpy_kj_per_mol": 474.6}
{"substituent": "tert-butyl", "molecule": "C=CCNS(=O)(=O)c1cccc(C(C)(C)C)c1", "product": "C=CCNS(=O)(=O)c1cc[c]c(C(C)(C)C)c1 + [H]", "bond_dissociation_enthalpy_kj_per_mol": 467.3}

{"substituent": "carboxymethyl", "molecule": "O=C(O)Cc1ccc(F)cc1", "product": "O=C(O)Cc1c[c]c(F)cc1 + [H]", "bond_dissociation_enthalpy_kj_per_mol": 482.4}
{"substituent": "methylthio", "molecule": "CSc1ccc(F)cc1", "product": "CSc1c[c]c(F)cc1 + [H]", "bond_dissociation_enthalpy_kj_per_mol": 479.0}
{"substituent": "propargyl", "molecule": "C#CCc1ccc(F)cc1", "product": "C#CCc1c[c]c(F)cc1 + [H]", "bond_dissociation_enthalpy_kj_per_mol": 479.5}
{"substituent": "ethynyl", "molecule": "C#Cc1ccc(F)cc1 ((4-fluorophenyl)acetylene)", "product": "C#Cc1c[c]c(F)cc1 + [H]", "bond_dissociation_enthalpy_kj_per_mol": 482.9}
{"substituent": "chloro", "molecule": "Fc1ccc(Cl)cc1", "product": "Fc1[c]cc(Cl)cc1 + [H]", "bond_dissociation_enthalpy_kj_per_mol": 483.1}

{"substituent": "carbamoyl", "molecule": "C=CCC(=O)Nc1cccc(C(N)=O)c1", "product": "C=CCC(=O)[N]c1cccc(C(N)=O)c1 + [H]", "bond_dissociation_enthalpy_kj_per_mol": 411.5}
{"substituent": "methoxycarbonyl", "molecule": "C=CCC(=O)Nc1cccc(C(=O)OC)c1", "product": "C=CCC(=O)[N]c1cccc(C(=O)OC)c1 + [H]", "bond_dissociation_enthalpy_kj_per_mol": 411.8}
{"substituent": "methoxy", "molecule": "C=CCC(=O)Nc1cccc(OC)c1", "product": "C=CCC(=O)[N]c1cccc(OC)c1 + [H]", "bond_dissociation_enthalpy_kj_per_mol": 405.1}
{"substituent": "aminomethyl", "molecule": "C=CCC(=O)Nc1cccc(CN)c1", "product": "C=CCC(=O)[N]c1cccc(CN)c1 + [H]", "bond_dissociation_enthalpy_kj_per_mol": 412.7}
{"substituent": "cyclopropyl", "molecule": "C=CCC(=O)Nc1cccc(C2CC2)c1", "product": "C=CCC(=O)[N]c1cccc(C2CC2)c1 + [H]", "bond_dissociation_enthalpy_kj_per_mol": 409.6}